Computed reaction thermochemistry (isolated molecules, 298.15 K, from a machine-learned potential, ±0.03 eV)

reaction: ΔH (eV), ΔG (eV), log10 K
Nc1nnn(CCO)n1 + C ⇌ CCO + Cn1nnc(N)n1: 0.250, 0.128, -2.2
Nc1nnn(CCO)n1 ⇌ C=Cn1nnc(N)n1 + O: 0.409, -0.075, 1.3
Nc1nnn(CCO)n1 ⇌ Nc1nnn(CC=O)n1 + [H][H]: 0.963, 0.544, -9.2
Nc1nnn(CCO)n1 + ClCl ⇌ Nc1nnn(C(Cl)CO)n1 + Cl: -1.151, -1.126, 19.0